# Calculated conformers (isolated molecules, atoms numbered as in the SMILES, hydrogens last, from a machine-learned potential, ±0.1 kcal/mol)

## C/C(=N/O)[C@H]1NC[C@]1(P(C)C)S(N)(=O)=O

| conformer | shape | relative energy (kcal/mol) |
| --- | --- | --- |
| 1 | C2-N3-O4-H19 174°; C1-C2-C5-N6 -6°; C7-C8-P9-C10 -82°; C7-C8-S12-N13 -70°; C8-S12-N13-H30 -100° | 0.00 |
| 2 | C2-N3-O4-H19 -173°; C1-C2-C5-N6 -9°; C7-C8-P9-C10 -75°; C7-C8-S12-N13 -175°; C8-S12-N13-H30 -167°; hydrogen bond N13-H···O4 2.11 Å | 0.09 |
| 3 | C2-N3-O4-H19 179°; C1-C2-C5-N6 -2°; C7-C8-P9-C10 174°; C7-C8-S12-N13 49°; C8-S12-N13-H30 -121° | 0.65 |
| 4 | C2-N3-O4-H19 -180°; C1-C2-C5-N6 13°; C7-C8-P9-C10 36°; C7-C8-S12-N13 166°; C8-S12-N13-H30 74°; hydrogen bond N13-H···O4 2.22 Å | 1.16 |
| 5 | C2-N3-O4-H19 179°; C1-C2-C5-N6 -1°; C7-C8-P9-C10 173°; C7-C8-S12-N13 47°; C8-S12-N13-H30 119° | 1.96 |

## C/C(=N/O)[C@H]1NC[C@@]1(P(C)C)S(N)(=O)=O

| conformer | shape | relative energy (kcal/mol) |
| --- | --- | --- |
| 1 | C2-N3-O4-H19 176°; C1-C2-C5-N6 -4°; C7-C8-P9-C10 87°; C7-C8-S12-N13 60°; C8-S12-N13-H30 -132° | 0.00 |
| 2 | C2-N3-O4-H19 4°; C1-C2-C5-N6 169°; C7-C8-P9-C10 61°; C7-C8-S12-N13 41°; C8-S12-N13-H30 91°; hydrogen bond O4-H···N6 1.77 Å; hydrogen bond N13-H···O4 2.28 Å | 0.03 |
| 3 | C2-N3-O4-H19 -168°; C1-C2-C5-N6 -2°; C7-C8-P9-C10 -37°; C7-C8-S12-N13 -175°; C8-S12-N13-H30 -66°; hydrogen bond N13-H···O4 2.12 Å | 1.37 |
| 4 | C2-N3-O4-H19 -170°; C1-C2-C5-N6 -8°; C7-C8-P9-C10 -151°; C7-C8-S12-N13 178°; C8-S12-N13-H30 154°; hydrogen bond N13-H···O4 2.27 Å | 1.66 |
| 5 | C2-N3-O4-H19 -179°; C1-C2-C5-N6 -2°; C7-C8-P9-C10 156°; C7-C8-S12-N13 -73°; C8-S12-N13-H30 120° | 2.36 |